## Bond strengths (computed, isolated molecules, 298.15 K, some bonds left out, from a machine-learned potential, ±0.6 kcal/mol)

### CC(C)(C)c1cccc(N)n1

bond: radicals formed, bond dissociation enthalpy (kcal/mol)
- C-C: methyl radical ([CH3]) + C[C](C)c1cccc(N)n1, 76.1
- C-C: tert-butyl radical (C[C](C)C) + Nc1ccc[c]n1, 96.1
- C-N: CC(C)(C)c1ccc[c]n1 + amino radical ([NH2]), 104.2
- C-H: [CH2]C(C)(C)c1cccc(N)n1 + hydrogen atom ([H]), 102.3
- C-H: CC(C)(C)c1[c]ccc(N)n1 + hydrogen atom ([H]), 113.1
- C-H: CC(C)(C)c1c[c]cc(N)n1 + hydrogen atom ([H]), 111.7
- C-H: CC(C)(C)c1cc[c]c(N)n1 + hydrogen atom ([H]), 113.2
- N-H: CC(C)(C)c1cccc([NH])n1 + hydrogen atom ([H]), 95.0

### NNCSc1c[nH]c(N=Cc2ccon2)n1

- N-N: amino radical ([NH2]) + [NH]CSc1c[nH]c(N=Cc2ccon2)n1, 67.8
- C-N: [NH]N + [CH2]Sc1c[nH]c(N=Cc2ccon2)n1, 64.8
- C-S: [CH2]NN + [S]c1c[nH]c(N=Cc2ccon2)n1, 62.5
- C-S: NNC[S] + [c]1c[nH]c(N=Cc2ccon2)n1, 94.1
- C-N: NNCSc1c[nH][c]n1 + [N]=Cc1ccon1, 102.1
- C-C: [CH]=Nc1nc(SCNN)c[nH]1 + [c]1ccon1, 115.4
- N-H: [NH]NCSc1c[nH]c(N=Cc2ccon2)n1 + hydrogen atom ([H]), 83.1
- N-H: N[N]CSc1c[nH]c(N=Cc2ccon2)n1 + hydrogen atom ([H]), 81.4
- C-H: NN[CH]Sc1c[nH]c(N=Cc2ccon2)n1 + hydrogen atom ([H]), 91.7
- C-H: NNCSc1[c][nH]c(N=Cc2ccon2)n1 + hydrogen atom ([H]), 117.8
- N-H: NNCSC1=C[N]C(N=Cc2ccon2)=N1 + hydrogen atom ([H]), 84.7
- C-H: NNCSc1c[nH]c(N=[C]c2ccon2)n1 + hydrogen atom ([H]), 104.5
- C-H: NNCSc1c[nH]c(N=Cc2[c]con2)n1 + hydrogen atom ([H]), 122.4
- C-H: NNCSc1c[nH]c(N=Cc2c[c]on2)n1 + hydrogen atom ([H]), 119.1

### CC(O)CN[N+](=O)[O-]

- C-C: methyl radical ([CH3]) + O=[N+]([O-])NC[CH]O, 87.3
- C-O: C[CH]CN[N+](=O)[O-] + hydroxyl radical ([OH]), 97.7
- C-C: C[CH]O + [CH2]N[N+](=O)[O-], 82.8
- C-N: [CH2]C(C)O + [NH][N+](=O)[O-], 93.5
- C-H: [CH2]C(O)CN[N+](=O)[O-] + hydrogen atom ([H]), 102.2
- C-H: C[C](O)CN[N+](=O)[O-] + hydrogen atom ([H]), 94.7
- O-H: CC([O])CN[N+](=O)[O-] + hydrogen atom ([H]), 106.8
- C-H: CC(O)[CH]N[N+](=O)[O-] + hydrogen atom ([H]), 94.8
- N-H: CC(O)C[N][N+](=O)[O-] + hydrogen atom ([H]), 101.6
- N-N: CC(O)C[NH] + O=[N+][O-], 50.3

### O=C(O)C(O)C(=O)OCO

- C-O: O=[C]C(O)C(=O)OCO + hydroxyl radical ([OH]), 108.7
- C-C: O=[C]O + O=C([CH]O)OCO, 72.5
- C-O: O=C(O)[CH]C(=O)OCO + hydroxyl radical ([OH]), 86.0
- C-C: O=C(O)[CH]O + O=[C]OCO, 74.2
- C-O: O=[C]C(O)C(=O)O + [O]CO, 98.7
- C-O: [O]C(=O)C(O)C(=O)O + [CH2]O, 94.7
- C-O: [CH2]OC(=O)C(O)C(=O)O + hydroxyl radical ([OH]), 100.4
- O-H: [O]C(=O)C(O)C(=O)OCO + hydrogen atom ([H]), 111.0
- C-H: O=C(O)[C](O)C(=O)OCO + hydrogen atom ([H]), 76.8
- O-H: [O]C(C(=O)O)C(=O)OCO + hydrogen atom ([H]), 111.6
- C-H: O=C(O)C(O)C(=O)O[CH]O + hydrogen atom ([H]), 99.0
- O-H: [O]COC(=O)C(O)C(=O)O + hydrogen atom ([H]), 107.2

### O=C(NCc1ccccc1)Nc1ccc(F)cc1

- C-N: O=[C]Nc1ccc(F)cc1 + [NH]Cc1ccccc1, 94.5
- C-N: [NH]C(=O)Nc1ccc(F)cc1 + benzyl radical ([CH2]c1ccccc1), 77.5
- C-C: [CH2]NC(=O)Nc1ccc(F)cc1 + phenyl radical ([c]1ccccc1), 96.7
- C-N: O=[C]NCc1ccccc1 + [NH]c1ccc(F)cc1, 80.5
- C-N: [NH]C(=O)NCc1ccccc1 + Fc1cc[c]cc1, 105.0
- C-F: O=C(NCc1ccccc1)Nc1cc[c]cc1 + fluorine atom ([F]), 126.6
- N-H: O=C([N]Cc1ccccc1)Nc1ccc(F)cc1 + hydrogen atom ([H]), 100.6
- C-H: O=C(N[CH]c1ccccc1)Nc1ccc(F)cc1 + hydrogen atom ([H]), 82.9
- C-H: O=C(NCc1[c]cccc1)Nc1ccc(F)cc1 + hydrogen atom ([H]), 112.5
- C-H: O=C(NCc1c[c]ccc1)Nc1ccc(F)cc1 + hydrogen atom ([H]), 112.7
- C-H: O=C(NCc1cc[c]cc1)Nc1ccc(F)cc1 + hydrogen atom ([H]), 113.0
- N-H: O=C([N]c1ccc(F)cc1)NCc1ccccc1 + hydrogen atom ([H]), 90.9
- C-H: O=C(NCc1ccccc1)Nc1[c]cc(F)cc1 + hydrogen atom ([H]), 113.3
- C-H: O=C(NCc1ccccc1)Nc1c[c]c(F)cc1 + hydrogen atom ([H]), 114.9

### COc1cc2ccc(O)cc2o1

- C-O: methyl radical ([CH3]) + [O]c1cc2ccc(O)cc2o1, 43.9
- C-O: methoxy radical (C[O]) + Oc1ccc2c[c]oc2c1, 110.4
- C-O: COc1cc2cc[c]cc2o1 + hydroxyl radical ([OH]), 110.6
- C-H: [CH2]Oc1cc2ccc(O)cc2o1 + hydrogen atom ([H]), 99.4
- C-H: COc1[c]c2ccc(O)cc2o1 + hydrogen atom ([H]), 121.0
- C-H: COc1cc2[c]cc(O)cc2o1 + hydrogen atom ([H]), 113.5
- C-H: COc1cc2c[c]c(O)cc2o1 + hydrogen atom ([H]), 113.6
- O-H: COc1cc2ccc([O])cc2o1 + hydrogen atom ([H]), 81.8
- C-H: COc1cc2ccc(O)[c]c2o1 + hydrogen atom ([H]), 116.0

### O=NC(Cc1ccco1)c1ccc(F)cc1

- C-N: [N]=O + Fc1ccc([CH]Cc2ccco2)cc1, 29.0
- C-C: O=N[CH]c1ccc(F)cc1 + [CH2]c1ccco1, 42.1
- C-C: O=N[CH]Cc1ccco1 + Fc1cc[c]cc1, 73.5
- C-F: O=NC(Cc1ccco1)c1cc[c]cc1 + fluorine atom ([F]), 126.6
- C-H: O=N[C](Cc1ccco1)c1ccc(F)cc1 + hydrogen atom ([H]), 66.1
- C-H: O=NC([CH]c1ccco1)c1ccc(F)cc1 + hydrogen atom ([H]), 83.7
- C-H: O=NC(Cc1[c]cco1)c1ccc(F)cc1 + hydrogen atom ([H]), 120.2
- C-H: O=NC(Cc1c[c]co1)c1ccc(F)cc1 + hydrogen atom ([H]), 119.9
- C-H: O=NC(Cc1cc[c]o1)c1ccc(F)cc1 + hydrogen atom ([H]), 119.9
- C-H: O=NC(Cc1ccco1)c1[c]cc(F)cc1 + hydrogen atom ([H]), 113.1
- C-H: O=NC(Cc1ccco1)c1c[c]c(F)cc1 + hydrogen atom ([H]), 115.1

### CN(Cc1ccccc1)C(=O)CC=O

- C-N: methyl radical ([CH3]) + O=CCC(=O)[N]Cc1ccccc1, 91.1
- C-N: C[N]C(=O)CC=O + benzyl radical ([CH2]c1ccccc1), 79.2
- C-C: [CH2]N(C)C(=O)CC=O + phenyl radical ([c]1ccccc1), 95.8
- C-N: C[N]Cc1ccccc1 + O=[C]CC=O, 93.2
- C-C: CN([C]=O)Cc1ccccc1 + [CH2]C=O, 77.6
- C-C: [CH2]C(=O)N(C)Cc1ccccc1 + formyl radical ([CH]=O), 79.6
- C-H: [CH2]N(Cc1ccccc1)C(=O)CC=O + hydrogen atom ([H]), 93.2
- C-H: CN([CH]c1ccccc1)C(=O)CC=O + hydrogen atom ([H]), 85.5
- C-H: CN(Cc1[c]cccc1)C(=O)CC=O + hydrogen atom ([H]), 112.5
- C-H: CN(Cc1c[c]ccc1)C(=O)CC=O + hydrogen atom ([H]), 112.6
- C-H: CN(Cc1cc[c]cc1)C(=O)CC=O + hydrogen atom ([H]), 112.9
- C-H: CN(Cc1ccccc1)C(=O)[CH]C=O + hydrogen atom ([H]), 91.2
- C-H: CN(Cc1ccccc1)C(=O)C[C]=O + hydrogen atom ([H]), 90.8